Computed electron affinities of radicals (isolated molecules, 298.15 K, from a machine-learned potential, ±2 kJ/mol)

radical                            anion                               electron affinity (kJ/mol)
[O]C=CC(=O)CCCO                    O=C(C=C[O-])CCCO                    317.3
O=C([CH]CCO)C=CO                   O=C(C=CO)[CH-]CCO                   236.2
[O]CCCC(=O)C=CO                    O=C(C=CO)CCC[O-]                    203.6
[O]C=CC(=O)COC(F)(F)F              O=C(C=C[O-])COC(F)(F)F              322.4
O=C([CH]OC(F)(F)F)C=CO             O=C(C=CO)[CH-]OC(F)(F)F             246.0
O=C([CH]S)C=COc1ccccc1             O=C(C=COc1ccccc1)[CH-]S             193.9
O=C(C=COc1ccccc1)C[S]              O=C(C=COc1ccccc1)C[S-]              249.0
O=C(C=C[S])Cc1ccco1                O=C(C=C[S-])Cc1ccco1                276.3
O=C([CH]Cc1ccccc1)C=C[N+](=O)[O-]  O=C(C=C[N+](=O)[O-])[CH-]Cc1ccccc1  279.0